Bond lengths and angles of COC(CC(=O)O)(OC)[S@@](C)=O (calculated, gas phase, atoms numbered as in the SMILES, hydrogens last)

bond: length (Å)
C1-O2: 1.425
O2-C3: 1.394
C3-C4: 1.524
C4-C5: 1.519
C5=O6: 1.204
C5-O7: 1.333
C3-O8: 1.383
O8-C9: 1.435
C3-S10: 1.895
S10-C11: 1.792
S10=O12: 1.502

angle: value (degrees)
C1-O2-C3: 115.5
O2-C3-C4: 104.8
O2-C3-O8: 113.4
O2-C3-S10: 106.9
C4-C3-O8: 115.9
C4-C3-S10: 110.0
O8-C3-S10: 105.7
C3-C4-C5: 114.5
C4-C5-O6: 122.2
C4-C5-O7: 116.1
O6-C5-O7: 121.7
C3-O8-C9: 114.6
C3-S10-C11: 100.4
C3-S10-O12: 105.3